Tautomers (calculated, isolated molecules, 298.15 K, from a machine-learned potential, ±0.3 kcal/mol)

tautomer A: tautomer B; ΔH (A to B) (kcal/mol); ΔG (A to B) (kcal/mol)
- FCCC=S: FCC=CS; -0.8; -0.8
- COC(=O)CC(N)CCO: COC(O)=CC(N)CCO; 25.3; 25.5